## Calculated reaction enthalpies from bond strengths (isolated molecules, 298.15 K, bond dissociation enthalpies in kcal/mol, machine-learned potential, ±0.6 kcal/mol)

O=C(C=CCS)C[N+](=O)[O-] + S → O=C(C=CCS)CS + O=[NH+][O-]
Broken: C-N in O=C(C=CCS)C[N+](=O)[O-] 51.4, S-H in S 90.9
Formed: C-S in O=C(C=CCS)CS 68.5, N-H in O=[NH+][O-] 70.4
ΔH = 142.3 - 138.9 = 3.4 kcal/mol

O=C(C=CCS)Cc1ccccc1 + N → Nc1ccccc1 + CC(=O)C=CCS
Broken: C-C in O=C(C=CCS)Cc1ccccc1 97.3, N-H in N 107.2
Formed: C-N in Nc1ccccc1 103.9, C-H in CC(=O)C=CCS 96.9
ΔH = 204.5 - 200.8 = 3.7 kcal/mol